## Calculated effects of one substituent (gas phase, 298.15 K, from a machine-learned potential, ±2 kJ/mol)

### Bond dissociation enthalpy

substituent,molecule,product,bond dissociation enthalpy (kJ/mol)
amino,COC(=O)c1ccc(N)o1,COC(=O)c1[c]cc(N)o1 + [H],503.1
methylsulfonyl,COC(=O)c1ccc(S(C)(=O)=O)o1,COC(=O)c1[c]cc(S(C)(=O)=O)o1 + [H],507.4
acetoxy,COC(=O)c1ccc(OC(C)=O)o1,COC(=O)c1[c]cc(OC(C)=O)o1 + [H],504.5
acetamido,COC(=O)c1ccc(NC(C)=O)o1,COC(=O)c1[c]cc(NC(C)=O)o1 + [H],504.1
ethynyl,C#Cc1ccc(C(=O)OC)o1,C#Cc1c[c]c(C(=O)OC)o1 + [H],506.6

substituent,molecule,product,bond dissociation enthalpy (kJ/mol)
vinyl,C=CC1CCN(N(C)C)C1,C=C[C]1CCN(N(C)C)C1 + [H],343.8
benzyl,CN(C)N1CCC(Cc2ccccc2)C1,CN(C)N1CC[C](Cc2ccccc2)C1 + [H],405.4
methyl,CC1CCN(N(C)C)C1,C[C]1CCN(N(C)C)C1 + [H],401.0
trifluoromethyl,CN(C)N1CCC(C(F)(F)F)C1,CN(C)N1CC[C](C(F)(F)F)C1 + [H],415.2
acetoxy,CC(=O)OC1CCN(N(C)C)C1,CC(=O)O[C]1CCN(N(C)C)C1 + [H],411.2

### Loss of hydrogen from the alcohol

substituent,molecule,product,reaction enthalpy (kJ/mol)
propynyl,CC#CCC(CO)SC,CC#CCC(C=O)SC + [H][H],74.3
cyclobutyl,CSC(CO)CC1CCC1,CSC(C=O)CC1CCC1 + [H][H],71.0
ethyl,CCCC(CO)SC,CCCC(C=O)SC + [H][H],72.5
H,CSC(C)CO,CSC(C)C=O + [H][H],73.0
chloromethyl,CSC(CO)CCCl,CSC(C=O)CCCl + [H][H],73.9